# Isomers (computed, isolated molecules, 298.15 K)

## C12H9F3O3 (±0.3 kcal/mol)

isomer	relative enthalpy (kcal/mol)
O=C[C@H]1C(=O)OC[C@H]1c1ccc(C(F)(F)F)cc1	2.3
O=C[C@H]1C(=O)OC[C@@H]1c1ccc(C(F)(F)F)cc1	0.0

## C16H24F2N2O2 (±0.3 kcal/mol)

isomer	relative enthalpy (kcal/mol)
C#C[C@H]1[C@H]2NCC[C@H](C(C)(C)C)[C@@H]2C[C@@H]([N+](=O)[O-])[C@H]1C(F)F	7.1
C#C[C@H]1[C@H]2NCC[C@H](C(C)(C)C)[C@@H]2C[C@H]([N+](=O)[O-])[C@H]1C(F)F	3.9
C#C[C@H]1[C@H]2NCC[C@H](C(C)(C)C)[C@H]2C[C@H]([N+](=O)[O-])[C@H]1C(F)F	1.7
C#C[C@H]1[C@H]2NCC[C@@H](C(C)(C)C)[C@@H]2C[C@H]([N+](=O)[O-])[C@H]1C(F)F	0.0

## C11H13NO2S (±0.2 kcal/mol)

isomer	relative enthalpy (kcal/mol)
C[S@](=O)[C@@](O)(C#N)CCc1ccccc1	1.9
C[S@](=O)[C@](O)(C#N)CCc1ccccc1	0.0

## C3HNO (±0.2 kcal/mol)

isomer	relative enthalpy (kcal/mol)
C#CC#[N+][O-]	73.0
N#CC=C=O	0.0

## C8H8N2O4 (±0.6 kcal/mol)

isomer	relative enthalpy (kcal/mol)
O=[N+]([O-])CCc1cccc([N+](=O)[O-])c1	137.2
O=C(CO)Nc1cccc([N+](=O)[O-])c1	72.1
Nc1cccc(C(=O)OC[N+](=O)[O-])c1	70.9
O=C(C[N+](=O)[O-])Nc1cccc(O)c1	70.4
O=C(NCO)c1cccc([N+](=O)[O-])c1	69.5
NCOC(=O)c1cccc([N+](=O)[O-])c1	69.4
O=C(N[C@H](O)[N+](=O)[O-])c1ccccc1	68.1
O=C(NC[N+](=O)[O-])c1cccc(O)c1	68.0
O=C(O)CNc1cccc([N+](=O)[O-])c1	67.7
CC(=O)ON(C(=O)O)c1ccncc1	36.1
NC(=O)N(Oc1ccccc1)C(=O)O	23.6
COC(=O)N(C(=O)O)c1ccncc1	0.0

## C13H16O3 (±0.3 kcal/mol)

isomer	relative enthalpy (kcal/mol)
CC[C@H]1COC(=O)[C@H]1c1ccc(OC)cc1	1.3
CC[C@H]1COC(=O)[C@@H]1c1ccc(OC)cc1	0.0